**Computed enthalpies of isomers (isolated molecules, 298.15 K)**

C9H9ClO2 (±0.02 eV)

isomer: enthalpy above the lowest of these (eV)
- COC(=O)Cc1ccc(Cl)cc1: 0.494
- CC(=O)Oc1cccc(CCl)c1: 0.438
- C[C@@H](C(=O)O)c1cccc(Cl)c1: 0.000
- CCOC(=O)c1cccc(Cl)c1: 0.314

C2H7NSi (±0.009 eV)

- C=NC[SiH3]: 0.465
- C/N=C\[SiH3]: 0.577
- [SiH3][C@@H]1CN1: 0.911
- [SiH3]N1CC1: 0.402
- N/C=C/[SiH3]: 0.000
- CC(=N)[SiH3]: 0.123
- N=CC[SiH3]: 0.013

C3H3BrN4O (±0.018 eV)

- O=C(CBr)c1nn[nH]n1: 1.300
- NC(=O)n1cnnc1Br: 0.000
- O=CNc1nnc(Br)[nH]1: 0.019

C19H31NO (±0.013 eV)

- O=C(NC1CC1)[C@@]12CCCC[C@@H]1CC[C@@H]1CCCCC[C@H]12: 0.091
- O=C(NC1CC1)[C@@]12CCCC[C@H]1CC[C@@H]1CCCCC[C@@H]12: 0.000
- O=C(NC1CC1)[C@@]12CCCC[C@@H]1CC[C@H]1CCCCC[C@H]12: 0.088
- O=C(NC1CC1)[C@@]12CCCC[C@@H]1CC[C@@H]1CCCCC[C@@H]12: 0.219

C16H9FN2O2 (±0.04 eV)

- O=C(c1ccccc1)c1cc(C#Cc2cnc(F)[nH]2)co1: 0.000
- Fc1cccc(Oc2cccc(C#Cc3conn3)c2)c1: 1.444

C5H5N3O2 (±0.02 eV)

- N#CNCc1cnoc1O: 0.000
- Cc1ccnnc1[N+](=O)[O-]: 1.756

C11H13NO (±0.02 eV)

- O=C1C[C@@H](c2ccccc2)CCN1: 0.000
- O=C1C[C@@H](Cc2ccccc2)CN1: 0.016
- CN1C[C@@H](c2ccccc2)CC1=O: 0.159
- C=C[C@@H](C)NC(=O)c1ccccc1: 0.698
- O=C(NCC1CC1)c1ccccc1: 1.038
- O=C1CCCCN1c1ccccc1: 0.260
- C[C@@H]1CC(=O)N(c2ccccc2)C1: 0.051
- O=C1CCCN1Cc1ccccc1: 0.132

C14H21NO2 (±0.012 eV)

- NC(=O)[C@@]1(/C=C/[C@@H]2CC[C@H]3CCC[C@@H]3C2)CO1: 0.000
- NC(=O)[C@@]1(/C=C/[C@@H]2CC[C@@H]3CCC[C@H]3C2)CO1: 0.065
- NC(=O)[C@@]1(/C=C/[C@H]2CC[C@H]3CCC[C@@H]3C2)CO1: 0.073
- NC(=O)[C@@]1(/C=C/[C@@H]2CC[C@H]3CCC[C@H]3C2)CO1: 0.048